**Calculated bond lengths and angles of O=C(O)CC[C@H](F)Cl (isolated molecules, atoms numbered as in the SMILES, hydrogens last)**

| bond | length (Å) |
| --- | --- |
| O1=C2 | 1.204 |
| C2-O3 | 1.346 |
| C2-C4 | 1.503 |
| C4-C5 | 1.518 |
| C5-C6 | 1.509 |
| C6-F7 | 1.365 |
| C6-Cl8 | 1.782 |
| O3-H9 | 0.966 |
| C4-H10 | 1.090 |
| C4-H11 | 1.090 |
| C5-H12 | 1.089 |
| C5-H13 | 1.090 |
| C6-H14 | 1.084 |

| angle | value (degrees) |
| --- | --- |
| O1-C2-O3 | 122.7 |
| O1-C2-C4 | 125.8 |
| O3-C2-C4 | 111.5 |
| C2-C4-C5 | 113.2 |
| C4-C5-C6 | 114.4 |
| C5-C6-F7 | 108.7 |
| C5-C6-Cl8 | 111.4 |
| F7-C6-Cl8 | 108.0 |